## Computed reaction thermochemistry (gas phase, 298.15 K, ±3 kJ/mol)

reaction                                                                                             heat of reaction (kJ/mol)
CC(=O)NCc1ccc(C)cc1 + nitric acid (O[N+](=O)[O-]) = CC(=O)NCc1ccc(C)cc1[N+](=O)[O-] + water (O)      -130.2
CC(=O)NCc1ccc(C)cc1 + chlorine (ClCl) = CC(=O)NCc1ccc(C)c(Cl)c1 + hydrogen chloride (Cl)             -127.1
CC(=O)NCc1ccc(Cl)cc1 + nitric acid (O[N+](=O)[O-]) = CC(=O)NCc1ccc(Cl)c([N+](=O)[O-])c1 + water (O)  -98.9
CC(=O)NCc1ccc(Cl)cc1 + chlorine (ClCl) = CC(=O)NCc1ccc(Cl)cc1Cl + hydrogen chloride (Cl)             -125.2
CC(=O)NCc1ccc(F)cc1 + nitric acid (O[N+](=O)[O-]) = CC(=O)NCc1ccc(F)c([N+](=O)[O-])c1 + water (O)    -98.9
CC(=O)NCc1ccc(F)cc1 + chlorine (ClCl) = CC(=O)NCc1ccc(F)cc1Cl + hydrogen chloride (Cl)               -125.1
CC(=O)NCc1ccco1 + chlorine (ClCl) = CC(=O)NC(Cl)c1ccco1 + hydrogen chloride (Cl)                     -122.8
CC(=O)NCc1ccco1 + methane (C) = N-methylacetamide (CNC(C)=O) + 2-methylfuran (Cc1ccco1)              12.3
CC(=O)NCc1cccs1 + chlorine (ClCl) = CC(=O)NCc1ccc(Cl)s1 + hydrogen chloride (Cl)                     -105.9
CC(=O)NCc1cccs1 + water (O) = acetic acid (CC(=O)O) + 2-aminomethylthiophene (NCc1cccs1)             22.9
CC(=O)OCC(=O)NCC(=O)O + methylamine (CN) = CNC(=O)CNC(=O)COC(C)=O + water (O)                        -32.2
CC(=O)OCC(=O)NCC(=O)O + methane (C) = CC(=O)NCC(=O)O + methyl acetate (COC(C)=O)                     13.2